## Calculated bonds broken and formed (isolated molecules, 298.15 K, bond dissociation enthalpies in kJ/mol, ±2 kJ/mol)

CC[SiH3] + water (O) -> methanol (CO) + C[SiH3]; broken C-C in CC[SiH3] 362, O-H in water (O) 496; formed C-O in methanol (CO) 384, C-H in C[SiH3] 425; ΔH 858 - 809 = 49 kJ/mol

O=[N+]([O-])c1c[nH]c2cc(C3CC3)ccc12 + hydrogen chloride (Cl) -> O=[N+]([O-])c1c[nH]c2cc(C3(Cl)CC3)ccc12 + hydrogen ([H][H]); broken C-H in O=[N+]([O-])c1c[nH]c2cc(C3CC3)ccc12 407, Cl-H in hydrogen chloride (Cl) 431; formed C-Cl in O=[N+]([O-])c1c[nH]c2cc(C3(Cl)CC3)ccc12 335, H-H in hydrogen ([H][H]) 435; ΔH 838 - 770 = 68 kJ/mol